## Computed bonds broken and formed (isolated molecules, 298.15 K, bond dissociation enthalpies in kJ/mol, from a machine-learned potential, ±2 kJ/mol)

CS(=O)(=O)c1ccc(OO)cc1 + methane, C -> Cc1ccc(S(C)(=O)=O)cc1 + hydrogen peroxide, OO: ΔH -8 kJ/mol
  broken: C-O in CS(=O)(=O)c1ccc(OO)cc1 353, C-H in methane, C 438
  formed: C-C in Cc1ccc(S(C)(=O)=O)cc1 435, O-H in hydrogen peroxide, OO 364